Conformers, calculated (gas phase, atoms numbered as in the SMILES, hydrogens last, from a machine-learned potential, ±0.1 kcal/mol)

COC(=O)n1nnc(NC(=O)CC(C)C)c1NC(=O)c1nnno1:

conformer  shape                                                                                                                           relative energy (kcal/mol)
1          C1-O2-C3-O4 1°; O2-C3-N5-N6 29°; N7-C8-N9-C10 146°; C8-N9-C10-O11 4°; N9-C10-C12-C13 -76°; hydrogen bond N17-H···O11 1.91 Å     0.00
2          C1-O2-C3-O4 2°; O2-C3-N5-N6 15°; N7-C8-N9-C10 143°; C8-N9-C10-O11 1°; N9-C10-C12-C13 -95°; hydrogen bond N17-H···O4 2.17 Å      0.05
3          C1-O2-C3-O4 1°; O2-C3-N5-N6 34°; N7-C8-N9-C10 148°; C8-N9-C10-O11 8°; N9-C10-C12-C13 80°; hydrogen bond N17-H···O11 1.91 Å      0.17
4          C1-O2-C3-O4 -2°; O2-C3-N5-N6 -14°; N7-C8-N9-C10 -145°; C8-N9-C10-O11 4°; N9-C10-C12-C13 -146°; hydrogen bond N17-H···O4 2.14 Å  2.22

COC(=O)n1nnc(S)n1:

conformer  shape                                                 relative energy (kcal/mol)
1          C1-O2-C3-O4 0°; O2-C3-N5-N6 1°; N7-C8-S9-H14 0°       0.00
2          C1-O2-C3-O4 0°; O2-C3-N5-N6 -179°; N7-C8-S9-H14 -1°   0.09
3          C1-O2-C3-O4 0°; O2-C3-N5-N6 0°; N7-C8-S9-H14 179°     0.23
4          C1-O2-C3-O4 0°; O2-C3-N5-N6 179°; N7-C8-S9-H14 -180°  0.51

14
COC(=O)n1nnc(S)n1 conformer 1, 0.00 kcal/mol
C 1.3840 -1.5115 -2.2338
O 0.5361 -1.1782 -1.1206
C 0.6534 0.0750 -0.7283
O 1.3524 0.9287 -1.1760
N -0.2200 0.3080 0.3786
N -1.0054 -0.6212 0.9265
N -1.6330 -0.0360 1.8963
C -1.1957 1.2616 1.9039
S -1.7440 2.4657 3.0301
N -0.3082 1.5074 0.9631
H 1.1409 -0.8838 -3.0858
H 1.1741 -2.5522 -2.4449
H 2.4255 -1.3711 -1.9607
H -2.5600 1.6077 3.6516

14
COC(=O)n1nnc(S)n1 conformer 2, 0.09 kcal/mol
C 0.0777 1.6827 2.4189
O -0.0434 1.1177 1.1013
C 0.2372 -0.1689 1.0544
O 0.5659 -0.8881 1.9454
N 0.0900 -0.6365 -0.2877
N 0.3068 -1.9137 -0.5977
N 0.0897 -2.0183 -1.8700
C -0.2606 -0.7669 -2.3008
S -0.6558 -0.3804 -3.9482
N -0.2698 0.1235 -1.3311
H 1.0959 1.5685 2.7787
H -0.1784 2.7278 2.3008
H -0.6088 1.1871 3.0987
H -0.4464 -1.6343 -4.3626

14
COC(=O)n1nnc(S)n1 conformer 3, 0.23 kcal/mol
C 0.3838 -1.8092 2.3582
O 0.3818 -0.6051 1.5711
C -0.0595 -0.7823 0.3417
O -0.4410 -1.7880 -0.1699
N -0.0245 0.4623 -0.3581
N 0.3909 1.6147 0.1729
N 0.2769 2.5034 -0.7620
C -0.2153 1.8451 -1.8547
S -0.5177 2.6820 -3.3474
N -0.4160 0.5624 -1.6335
H 1.0259 -2.5528 1.8955
H -0.6265 -2.1985 2.4418
H 0.7674 -1.5117 3.3256
H -0.9262 1.5776 -3.9812

14
COC(=O)n1nnc(S)n1 conformer 4, 0.51 kcal/mol
C 1.4404 2.2610 0.8739
O 0.8945 1.0685 0.2829
C -0.2889 0.7399 0.7626
O -0.9291 1.2978 1.5979
N -0.7471 -0.4494 0.1179
N -1.9188 -0.9977 0.4378
N -2.0431 -2.0468 -0.3111
C -0.9142 -2.1016 -1.0803
S -0.6743 -3.3751 -2.2386
N -0.0786 -1.1129 -0.8363
H 1.5473 2.1283 1.9463
H 0.7888 3.1059 0.6725
H 2.4048 2.3929 0.4004
H 0.5182 -2.9107 -2.6260

COC(=O)n1nnc([Si](C)(C)CS(=O)(=O)N[C@@H]2CCCCO2)n1:

conformer  shape                                                                                                                    relative energy (kcal/mol)
1          C1-O2-C3-O4 1°; O2-C3-N5-N6 8°; N7-C8-Si9-C10 -24°; C8-Si9-C12-S13 75°; Si9-C12-S13-O14 51°; N16 on C17 equatorial       0.00
2          C1-O2-C3-O4 0°; O2-C3-N5-N6 -179°; N7-C8-Si9-C10 63°; C8-Si9-C12-S13 162°; Si9-C12-S13-O14 -80°; N16 on C17 equatorial   4.08
3          C1-O2-C3-O4 0°; O2-C3-N5-N6 -179°; N7-C8-Si9-C10 161°; C8-Si9-C12-S13 78°; Si9-C12-S13-O14 -42°; N16 on C17 equatorial   5.26
4          C1-O2-C3-O4 -1°; O2-C3-N5-N6 178°; N7-C8-Si9-C10 168°; C8-Si9-C12-S13 82°; Si9-C12-S13-O14 -172°; N16 on C17 equatorial  7.16

COC(=O)n1nnc2cc(C)ccc21:

conformer  shape                              relative energy (kcal/mol)
1          C1-O2-C3-O4 -1°; O2-C3-N5-N6 -1°   0.00
2          C1-O2-C3-O4 0°; O2-C3-N5-N6 -179°  1.86

COC(=O)n1nnc2cnc3cc(CN)c(Cl)cc3c21:

conformer  shape                                                                         relative energy (kcal/mol)
1          C1-O2-C3-O4 2°; O2-C3-N5-N6 12°; C12-C13-C14-N15 -105°; C13-C14-N15-H28 56°   0.00
2          C1-O2-C3-O4 1°; O2-C3-N5-N6 12°; C12-C13-C14-N15 1°; C13-C14-N15-H28 -60°     0.49
3          C1-O2-C3-O4 -1°; O2-C3-N5-N6 -7°; C12-C13-C14-N15 5°; C13-C14-N15-H28 -171°   0.52
4          C1-O2-C3-O4 2°; O2-C3-N5-N6 13°; C12-C13-C14-N15 -103°; C13-C14-N15-H28 -68°  1.26

COC(=O)n1nncc1C(C)(C)C:

conformer  shape                                                  relative energy (kcal/mol)
1          C1-O2-C3-O4 -1°; O2-C3-N5-N6 -3°; C8-C9-C10-C11 1°     0.00
2          C1-O2-C3-O4 4°; O2-C3-N5-N6 -141°; C8-C9-C10-C11 106°  3.24
3          C1-O2-C3-O4 0°; O2-C3-N5-N6 -180°; C8-C9-C10-C11 117°  3.78